Heats of reaction, calculated (isolated molecules, 298.15 K, ±0.02 to 0.05 eV):

reaction	ΔH (eV)	Gibbs energy of reaction (eV)
COC(C(=O)NC(C)=O)c1nonc1C=Nc1cnon1 + chlorine (ClCl) -> COC(C(=O)NC(=O)CCl)c1nonc1C=Nc1cnon1 + hydrogen chloride (Cl)	-0.690	-0.643
COC(C(=O)NC(C)=O)c1nonc1C=Nc1cnon1 + hydrogen ([H][H]) -> COC(C(=O)NC(C)=O)c1nonc1CNc1cnon1	-1.081	-0.694
CCc1nc2ccc(C(=O)O)cc2[nH]1 + methane (C) -> ethane (CC) + Cc1nc2ccc(C(=O)O)cc2[nH]1	0.095	0.044
CCc1nc2ccc(C(=O)O)cc2[nH]1 + methylamine (CN) -> CCc1nc2ccc(C(=O)NC)cc2[nH]1 + water (O)	-0.249	-0.217
C1SCC2CCC2CS1 + hydrogen ([H][H]) -> C1CCCSCSCC1	-1.233	-0.847
C1SCC2CCC2CS1 + chlorine (ClCl) -> ClC1SCC2CCC2CS1 + hydrogen chloride (Cl)	-1.141	-1.109